Calculated conformers (gas phase, atoms numbered as in the SMILES, hydrogens last, ±0.1 kcal/mol)

FC(F)(F)c1ccc(/C=C/C=C\C=C\CCl)cc1:

conformer	shape	ΔE (kcal/mol)
1	F1-C2-C5-C6 167°; C7-C8-C9-C10 -170°; C9-C10-C11-C12 -180°; C11-C12-C13-C14 179°; C13-C14-C15-Cl16 -116°	0.00
2	F1-C2-C5-C6 -169°; C7-C8-C9-C10 -4°; C9-C10-C11-C12 -175°; C11-C12-C13-C14 44°; C13-C14-C15-Cl16 115°	2.08
3	F1-C2-C5-C6 155°; C7-C8-C9-C10 180°; C9-C10-C11-C12 175°; C11-C12-C13-C14 -40°; C13-C14-C15-Cl16 117°	2.97
4	F1-C2-C5-C6 -71°; C7-C8-C9-C10 -166°; C9-C10-C11-C12 39°; C11-C12-C13-C14 -173°; C13-C14-C15-Cl16 -115°	3.10
5	F1-C2-C5-C6 -44°; C7-C8-C9-C10 3°; C9-C10-C11-C12 38°; C11-C12-C13-C14 -170°; C13-C14-C15-Cl16 -110°	3.14

C=CCNC(=O)OCC(C)C:

conformer	shape	ΔE (kcal/mol)
1	C1-C2-C3-N4 -121°; C2-C3-N4-C5 -134°; C3-N4-C5-O6 5°; N4-C5-O7-C8 -177°; C5-O7-C8-C9 83°	0.00
2	C1-C2-C3-N4 121°; C2-C3-N4-C5 89°; C3-N4-C5-O6 12°; N4-C5-O7-C8 -177°; C5-O7-C8-C9 -176°	0.18
3	C1-C2-C3-N4 -120°; C2-C3-N4-C5 -102°; C3-N4-C5-O6 -9°; N4-C5-O7-C8 178°; C5-O7-C8-C9 -179°	0.54
4	C1-C2-C3-N4 -122°; C2-C3-N4-C5 -100°; C3-N4-C5-O6 -9°; N4-C5-O7-C8 -180°; C5-O7-C8-C9 105°	0.56
5	C1-C2-C3-N4 -122°; C2-C3-N4-C5 -136°; C3-N4-C5-O6 4°; N4-C5-O7-C8 -176°; C5-O7-C8-C9 103°	0.63

CS(=O)(=O)[C@H]1CC[C@H]2CC[C@@H](B(O)O)[C@@H]2SCN1:

conformer	shape	ΔE (kcal/mol)
1	C1-S2-C5-C6 174°; C10-C11-B12-O13 -17°; C11-B12-O13-H33 -179°; C11-B12-O14-H34 -1°	0.00
2	C1-S2-C5-C6 168°; C10-C11-B12-O13 -19°; C11-B12-O13-H33 -179°; C11-B12-O14-H34 1°	0.64
3	C1-S2-C5-C6 -55°; C10-C11-B12-O13 -15°; C11-B12-O13-H33 0°; C11-B12-O14-H34 2°; hydrogen bond N18-H···O3 2.20 Å	3.05
4	C1-S2-C5-C6 172°; C10-C11-B12-O13 -100°; C11-B12-O13-H33 178°; C11-B12-O14-H34 -179°	4.17
5	C1-S2-C5-C6 168°; C10-C11-B12-O13 -104°; C11-B12-O13-H33 179°; C11-B12-O14-H34 -178°	5.12

CS(=O)(=O)[C@H]1CC[C@@H]2CC[C@H](B(O)O)[C@H]2SCN1:

conformer	shape	ΔE (kcal/mol)
1	C1-S2-C5-C6 174°; C10-C11-B12-O13 11°; C11-B12-O13-H33 179°; C11-B12-O14-H34 0°	0.00
2	C1-S2-C5-C6 174°; C10-C11-B12-O13 -166°; C11-B12-O13-H33 -2°; C11-B12-O14-H34 0°	2.53
3	C1-S2-C5-C6 175°; C10-C11-B12-O13 -80°; C11-B12-O13-H33 178°; C11-B12-O14-H34 -178°	4.13
4	C1-S2-C5-C6 -61°; C10-C11-B12-O13 104°; C11-B12-O13-H33 4°; C11-B12-O14-H34 178°; hydrogen bond N18-H···O3 2.25 Å	5.16
5	C1-S2-C5-C6 -60°; C10-C11-B12-O13 -163°; C11-B12-O13-H33 0°; C11-B12-O14-H34 -1°; hydrogen bond N18-H···O3 2.23 Å	5.82

N#C[C@H](Br)CC(F)F:

conformer	shape	ΔE (kcal/mol)
1	C2-C3-C5-C6 -175°; C3-C5-C6-F7 175°	0.00
2	C2-C3-C5-C6 -62°; C3-C5-C6-F7 -59°	0.20
3	C2-C3-C5-C6 -75°; C3-C5-C6-F7 60°	1.68
4	C2-C3-C5-C6 61°; C3-C5-C6-F7 -69°	1.96
5	C2-C3-C5-C6 -159°; C3-C5-C6-F7 -65°	2.29

NS(=O)(=O)c1cccc([N+](=O)[O-])c1O:

conformer	shape	ΔE (kcal/mol)
1	H15-N1-S2-O3 -175°; N1-S2-C5-C6 -128°; C8-C9-N10-O11 179°; C9-C13-O14-H20 -2°; hydrogen bond O14-H···O11 1.69 Å	0.00
2	H15-N1-S2-O3 17°; N1-S2-C5-C6 -124°; C8-C9-N10-O11 0°; C9-C13-O14-H20 -1°; hydrogen bond O14-H···O12 1.70 Å	0.68
3	H15-N1-S2-O3 -3°; N1-S2-C5-C6 -1°; C8-C9-N10-O11 0°; C9-C13-O14-H20 0°; hydrogen bond O14-H···O12 1.71 Å	3.98
4	H15-N1-S2-O3 -123°; N1-S2-C5-C6 98°; C8-C9-N10-O11 -139°; C9-C13-O14-H20 164°; hydrogen bond O14-H···O4 1.80 Å	5.43